Electron affinities of radicals, computed (isolated molecules, 298.15 K, ±0.5 kcal/mol)

radical: anion; electron affinity (kcal/mol)
- Cc1ccc(C2=CC=N[N]2)cc1: Cc1ccc(-c2ccn[n-]2)cc1; 66.3
- Clc1ccc(C2=CC=N[N]2)cc1: Clc1ccc(-c2ccn[n-]2)cc1; 71.9
- ClC1=N[N]C=C1: Clc1cc[n-]n1; 74.3
- ClC1=CC(Oc2ccccc2)=N[N]1: Clc1cc(Oc2ccccc2)n[n-]1; 74.9
- FC(F)(F)OC1=N[N]C=C1: FC(F)(F)Oc1cc[n-]n1; 75.4
- ClCC1=N[N]C=C1: ClCc1cc[n-]n1; 75.9
- ClCC1=CC=N[N]1: ClCc1ccn[n-]1; 75.9
- FC(F)(F)C1=N[N]C(c2cccs2)=C1: FC(F)(F)c1cc(-c2cccs2)[n-]n1; 79.6
- Cc1ccc(C2=N[N]C(C=O)=C2)cc1: Cc1ccc(-c2cc(C=O)[n-]n2)cc1; 80.4
- FC(F)(F)OC1=CC(Br)=N[N]1: FC(F)(F)Oc1cc(Br)n[n-]1; 83.2